Bond dissociation enthalpy by substituent, calculated (gas phase, 298.15 K, from a machine-learned potential, ±0.5 kcal/mol):

substituent     molecule                               product                                bond dissociation enthalpy (kcal/mol)
cyclopropyl     O=C(O)Cc1ccc(C2CC2)cc1                 O=C(O)Cc1[c]cc(C2CC2)cc1 + [H]         113.0
methyl          Cc1ccc(CC(=O)O)cc1                     Cc1c[c]c(CC(=O)O)cc1 + [H]             112.7
acetoxy         CC(=O)Oc1ccc(CC(=O)O)cc1               CC(=O)Oc1c[c]c(CC(=O)O)cc1 + [H]       113.0
trimethylsilyl  C[Si](C)(C)c1ccc(CC(=O)O)cc1           C[Si](C)(C)c1c[c]c(CC(=O)O)cc1 + [H]   112.6
fluoro          O=C(O)Cc1ccc(F)cc1                     O=C(O)Cc1[c]cc(F)cc1 + [H]             113.0
nitro           O=C(O)Cc1ccc([N+](=O)[O-])cc1          O=C(O)Cc1[c]cc([N+](=O)[O-])cc1 + [H]  113.3
H               carboxymethylbenzene, O=C(O)Cc1ccccc1  O=C(O)Cc1[c]cccc1 + [H]                113.0
hydroxy         O=C(O)Cc1ccc(O)cc1                     O=C(O)Cc1[c]cc(O)cc1 + [H]             113.0

substituent     molecule         product                   bond dissociation enthalpy (kcal/mol)
chloromethyl    ClCCCCCCl        ClCC[CH]CCCl + [H]        99.3
H               CCCCCl           C[CH]CCCl + [H]           99.1
bromo           ClCCCCBr         ClCC[CH]CBr + [H]         96.7
carbamoyl       NC(=O)CCCCCl     NC(=O)C[CH]CCCl + [H]     99.3
difluoromethyl  FC(F)CCCCCl      FC(F)C[CH]CCCl + [H]      99.6
phenoxy         ClCCCCOc1ccccc1  ClCC[CH]COc1ccccc1 + [H]  101.0
fluoromethyl    FCCCCCCl         FCC[CH]CCCl + [H]         99.7
cyclopropyl     ClCCCCC1CC1      ClCC[CH]CC1CC1 + [H]      99.2

substituent    molecule                    product                               bond dissociation enthalpy (kcal/mol)
vinyl          C=CC(N)C(=O)NCC(=O)O        C=CC(N)C([NH])=O + [CH2]C(=O)O        94.5
fluoro         NC(F)C(=O)NCC(=O)O          [NH]C(=O)C(N)F + [CH2]C(=O)O          92.3
aminomethyl    NCC(N)C(=O)NCC(=O)O         [NH]C(=O)C(N)CN + [CH2]C(=O)O         95.9
acetoxy        CC(=O)OC(N)C(=O)NCC(=O)O    CC(=O)OC(N)C([NH])=O + [CH2]C(=O)O    95.3
tert-butyl     CC(C)(C)C(N)C(=O)NCC(=O)O   CC(C)(C)C(N)C([NH])=O + [CH2]C(=O)O   93.2
benzyl         NC(Cc1ccccc1)C(=O)NCC(=O)O  [NH]C(=O)C(N)Cc1ccccc1 + [CH2]C(=O)O  94.9
hydroxymethyl  NC(CO)C(=O)NCC(=O)O         [NH]C(=O)C(N)CO + [CH2]C(=O)O         94.3
chloro         NC(Cl)C(=O)NCC(=O)O         [NH]C(=O)C(N)Cl + [CH2]C(=O)O         93.3